## Calculated bonds broken and formed (gas phase, 298.15 K, bond dissociation enthalpies in kcal/mol, machine-learned potential, ±0.5 kcal/mol)

CN(C)c1ccncn1 + bromine (BrBr) → hydrogen bromide (Br) + CN(C)c1ccnc(Br)n1
Broken: H-C in CN(C)c1ccncn1 107.7, Br-Br in bromine (BrBr) 46.0
Formed: H-Br in hydrogen bromide (Br) 87.2, C-Br in CN(C)c1ccnc(Br)n1 77.9
ΔH = 153.7 - 165.1 = -11.4 kcal/mol

CN(C)c1nccc(O)n1 + ammonia (N) → CN(C)c1nccc(N)n1 + water (O)
Broken: C-O in CN(C)c1nccc(O)n1 115.3, N-H in ammonia (N) 107.2
Formed: C-N in CN(C)c1nccc(N)n1 106.1, O-H in water (O) 118.6
ΔH = 222.5 - 224.7 = -2.2 kcal/mol

COC(=O)c1ccnc(F)n1 + hydrogen sulfide (S) → COC(=O)S + Fc1ncccn1
Broken: C-C in COC(=O)c1ccnc(F)n1 99.4, S-H in hydrogen sulfide (S) 90.9
Formed: C-S in COC(=O)S 79.3, C-H in Fc1ncccn1 108.0
ΔH = 190.3 - 187.3 = 3.0 kcal/mol

COC(=O)c1ccnc(OC(C)=O)n1 + water (O) → COC(=O)c1ccnc(O)n1 + acetic acid (CC(=O)O)
Broken: C-O in COC(=O)c1ccnc(OC(C)=O)n1 101.1, O-H in water (O) 118.6
Formed: C-O in COC(=O)c1ccnc(O)n1 118.2, O-H in acetic acid (CC(=O)O) 109.3
ΔH = 219.7 - 227.5 = -7.8 kcal/mol